Calculated proton affinities (isolated molecules, 298.15 K, ±0.5 kcal/mol):

COCC(O)c1ccco1

ion formed: atom; proton affinity (kcal/mol)
- C[OH+]CC(O)c1ccco1: O; 201.5
- COCC([OH2+])c1ccco1: O; 200.5

O=C(O)CC#CCC1CC1

- OC(=[OH+])CC#CCC1CC1: O; 198.8
- O=C([OH2+])CC#CCC1CC1: O; 178.6